Computed enthalpies of isomers (isolated molecules, 298.15 K)

**C10H12S (±0.009 eV)**

isomer: relative enthalpy (eV)
C/C(=C\S)c1ccc(C)cc1: 0.000
C/C(=C/S)c1ccc(C)cc1: 0.034

**C4H8NOPS (±0.016 eV)**

C[S@](=O)[P@H]CCC#N: 0.000
C[S@](=O)C[P@H]CC#N: 0.073

**C9H11NO4S2 (±0.03 eV)**

CC(=O)OCNS(=O)(=O)c1cccc(S)c1: 0.000
CC(=O)Oc1cccc(S(=O)(=O)NCS)c1: 0.348
COC(=O)c1cccc(S(=O)(=O)NCS)c1: 0.365